Conformers, calculated (isolated molecules, atoms numbered as in the SMILES, hydrogens last, ±0.1 kcal/mol)

C#CC[C@@H]1CC[C@H](C2CC2)CC1

| conformer | shape | relative energy (kcal/mol) |
| --- | --- | --- |
| 1 | C2-C3-C4-C5 -61°; C6-C7-C8-C9 154°; C3 on C4 axial; C8 on C7 equatorial | 0.00 |
| 2 | C2-C3-C4-C5 -177°; C6-C7-C8-C9 -79°; C3 on C4 axial; C8 on C7 equatorial | 1.60 |
| 3 | C2-C3-C4-C5 -176°; C6-C7-C8-C9 27°; C3 on C4 axial; C8 on C7 equatorial | 1.66 |
| 4 | C2-C3-C4-C5 64°; C6-C7-C8-C9 154°; C3 on C4 axial; C8 on C7 equatorial | 2.64 |
| 5 | C2-C3-C4-C5 64°; C6-C7-C8-C9 25°; C3 on C4 axial; C8 on C7 equatorial | 3.98 |

C#CC[C@@H]1CC[C@@H](C2CC2)CC1

| conformer | shape | relative energy (kcal/mol) |
| --- | --- | --- |
| 1 | C2-C3-C4-C5 -64°; C6-C7-C8-C9 -84°; C3 on C4 equatorial; C8 on C7 equatorial | 0.00 |
| 2 | C2-C3-C4-C5 62°; C6-C7-C8-C9 -83°; C3 on C4 equatorial; C8 on C7 equatorial | 0.14 |
| 3 | C2-C3-C4-C5 -175°; C6-C7-C8-C9 153°; C3 on C4 equatorial; C8 on C7 equatorial | 1.64 |
| 4 | C2-C3-C4-C5 -62°; C6-C7-C8-C9 154°; C3 on C4 equatorial; C8 on C7 equatorial | 1.68 |
| 5 | C2-C3-C4-C5 62°; C6-C7-C8-C9 154°; C3 on C4 equatorial; C8 on C7 equatorial | 1.83 |

C#CC[C@@H]1CC[C@@H](C2CCC2)CC1

| conformer | shape | relative energy (kcal/mol) |
| --- | --- | --- |
| 1 | C2-C3-C4-C5 -63°; C6-C7-C8-C9 -66°; C3 on C4 equatorial; C8 on C7 equatorial | 0.00 |
| 2 | C2-C3-C4-C5 62°; C6-C7-C8-C9 -171°; C3 on C4 equatorial; C8 on C7 equatorial | 0.16 |
| 3 | C2-C3-C4-C5 -63°; C6-C7-C8-C9 -70°; C3 on C4 equatorial; C8 on C7 equatorial | 1.32 |
| 4 | C2-C3-C4-C5 62°; C6-C7-C8-C9 -69°; C3 on C4 equatorial; C8 on C7 equatorial | 1.47 |
| 5 | C2-C3-C4-C5 -63°; C6-C7-C8-C9 56°; C3 on C4 equatorial; C8 on C7 equatorial | 1.60 |

C#CC[C@@H]1CC[C@H](CC(=O)O)CC1

| conformer | shape | relative energy (kcal/mol) |
| --- | --- | --- |
| 1 | C2-C3-C4-C5 63°; C6-C7-C8-C9 70°; C7-C8-C9-O10 13°; C8-C9-O11-H25 -178°; C3 on C4 equatorial; C8 on C7 axial | 0.00 |
| 2 | C2-C3-C4-C5 -61°; C6-C7-C8-C9 167°; C7-C8-C9-O10 -13°; C8-C9-O11-H25 178°; C3 on C4 equatorial; C8 on C7 axial | 0.13 |
| 3 | C2-C3-C4-C5 -175°; C6-C7-C8-C9 167°; C7-C8-C9-O10 -15°; C8-C9-O11-H25 178°; C3 on C4 equatorial; C8 on C7 axial | 0.19 |
| 4 | C2-C3-C4-C5 -62°; C6-C7-C8-C9 -54°; C7-C8-C9-O10 -85°; C8-C9-O11-H25 180°; C3 on C4 equatorial; C8 on C7 axial | 3.35 |
| 5 | C2-C3-C4-C5 62°; C6-C7-C8-C9 -66°; C7-C8-C9-O10 -88°; C8-C9-O11-H25 -178°; C3 on C4 equatorial; C8 on C7 axial | 3.69 |